Bond lengths and angles (calculated, gas phase, atoms numbered as in the SMILES, hydrogens last)

**CC(=O)O[C@H]1CC[C@@H](C2CCC2)C1**

bond: length (Å)
C1-C2: 1.500
C2=O3: 1.205
C2-O4: 1.344
O4-C5: 1.448
C5-C6: 1.540
C6-C7: 1.536
C7-C8: 1.532
C8-C9: 1.515
C9-C10: 1.546
C10-C11: 1.544
C11-C12: 1.545
C8-C13: 1.532
C13-C5: 1.529
C12-C9: 1.546

angle: value (degrees)
C1-C2-O3: 125.3
C1-C2-O4: 111.0
O3-C2-O4: 123.7
C2-O4-C5: 115.1
O4-C5-C6: 111.4
O4-C5-C13: 107.5
C6-C5-C13: 106.1
C5-C6-C7: 105.6
C6-C7-C8: 104.4
C7-C8-C9: 112.1
C7-C8-C13: 101.9
C9-C8-C13: 112.4
C8-C9-C10: 118.5
C8-C9-C12: 118.7

**CC(=O)O[C@H]1CC[C@H](C=O)C1**

bond: length (Å)
C1-C2: 1.500
C2=O3: 1.204
C2-O4: 1.345
O4-C5: 1.447
C5-C6: 1.517
C6-C7: 1.527
C7-C8: 1.550
C8-C9: 1.509
C9=O10: 1.207
C8-C11: 1.538
C11-C5: 1.528

angle: value (degrees)
C1-C2-O3: 125.4
C1-C2-O4: 111.0
O3-C2-O4: 123.7
C2-O4-C5: 115.6
O4-C5-C6: 105.8
O4-C5-C11: 110.7
C6-C5-C11: 104.3
C5-C6-C7: 103.0
C6-C7-C8: 103.0
C7-C8-C9: 107.7
C7-C8-C11: 105.7
C9-C8-C11: 113.1
C8-C9-O10: 125.4
C8-C11-C5: 106.1

**CC(=O)O[C@H]1CC[C@H](CCO)C1**

bond: length (Å)
C1-C2: 1.500
C2=O3: 1.205
C2-O4: 1.344
O4-C5: 1.447
C5-C6: 1.535
C6-C7: 1.544
C7-C8: 1.535
C8-C9: 1.519
C9-C10: 1.519
C10-O11: 1.421
C8-C12: 1.527
C12-C5: 1.517

angle: value (degrees)
C1-C2-O3: 125.3
C1-C2-O4: 111.0
O3-C2-O4: 123.7
C2-O4-C5: 115.5
O4-C5-C6: 110.6
O4-C5-C12: 106.0
C6-C5-C12: 104.8
C5-C6-C7: 106.0
C6-C7-C8: 105.7
C7-C8-C9: 114.2
C7-C8-C12: 102.3
C9-C8-C12: 113.9
C8-C9-C10: 113.6
C9-C10-O11: 112.8

**CC(=O)O[C@H]1CC[C@@H](CCO)C1**

bond: length (Å)
C1-C2: 1.501
C2=O3: 1.205
C2-O4: 1.343
O4-C5: 1.449
C5-C6: 1.524
C6-C7: 1.525
C7-C8: 1.529
C8-C9: 1.520
C9-C10: 1.513
C10-O11: 1.424
C8-C12: 1.540
C12-C5: 1.539

angle: value (degrees)
C1-C2-O3: 125.3
C1-C2-O4: 111.0
O3-C2-O4: 123.7
C2-O4-C5: 115.3
O4-C5-C6: 106.4
O4-C5-C12: 110.8
C6-C5-C12: 105.7
C5-C6-C7: 103.9
C6-C7-C8: 102.6
C7-C8-C9: 114.1
C7-C8-C12: 103.6
C9-C8-C12: 114.0
C8-C9-C10: 113.4
C9-C10-O11: 108.0

**CC(=O)O[C@H]1CC[C@H](CF)C1**

bond: length (Å)
C1-C2: 1.500
C2=O3: 1.205
C2-O4: 1.345
O4-C5: 1.448
C5-C6: 1.516
C6-C7: 1.532
C7-C8: 1.550
C8-C9: 1.509
C9-F10: 1.394
C8-C11: 1.543
C11-C5: 1.520

angle: value (degrees)
C1-C2-O3: 125.3
C1-C2-O4: 110.9
O3-C2-O4: 123.8
C2-O4-C5: 115.8
O4-C5-C6: 106.1
O4-C5-C11: 110.2
C6-C5-C11: 103.4
C5-C6-C7: 103.8
C6-C7-C8: 105.3
C7-C8-C9: 112.6
C7-C8-C11: 105.7
C9-C8-C11: 112.1
C8-C9-F10: 109.8
C8-C11-C5: 105.2